Proton affinities, calculated (isolated molecules, 298.15 K, ±0.4 kcal/mol):

N#CCC1C=COC1

ion formed: atom | proton affinity (kcal/mol)
[NH+]#CCC1C=COC1: N | 192.0
N#CCC1C=C[OH+]C1: O | 187.7

NC1C=COC1

[NH3+]C1C=COC1: N | 217.4
NC1C=C[OH+]C1: O | 187.9

NCC1C=COC1

[NH3+]CC1C=COC1: N | 222.2

O=C(O)C1C=COC1

OC(=[OH+])C1C=COC1: O | 194.5
O=C(O)C1C=C[OH+]C1: O | 187.6

O=C(O)CC1C=COC1

OC(=[OH+])CC1C=COC1: O | 203.2
O=C(O)CC1C=C[OH+]C1: O | 203.2

O=CC1C=COC1

O=CC1C=C[OH+]C1: O | 185.3